# Isomers (calculated, isolated molecules, 298.15 K)

## C6H10O3S (±0.2 kcal/mol)

isomer: enthalpy above the lowest of these (kcal/mol)
CO[C@H](O)/C=C/C(=O)SC: 0.0
CO[C@H](O)/C=C\C(=O)SC: 0.9

## C14H16O2 (±0.3 kcal/mol)

CC(=O)O[C@H]1C[C@H]1/C=C/Cc1ccccc1: 0.0
CC(=O)O[C@H]1C[C@H]1/C=C\Cc1ccccc1: 1.0
CC(=O)O[C@H]1C[C@@H]1/C=C/Cc1ccccc1: 1.1
CC(=O)O[C@H]1C[C@@H]1/C=C\Cc1ccccc1: 2.0

## C10H12N4O2 (±0.7 kcal/mol)

CCO[C@H](Oc1ccccc1)n1cnnn1: 0.0
OCC[C@H](/C=N\O)c1ccnc2c[nH]nc12: 8.5

## C10H9F3N2O (±0.7 kcal/mol)

Nc1ccc(/C=N/C(=O)CC(F)(F)F)cc1: 0.0
NC(=O)N1C[C@H]1c1ccc(C(F)(F)F)cc1: 6.6
NC(=O)[C@H]1CN1c1ccc(C(F)(F)F)cc1: 11.5
Nc1ccc(/C=C/C=N/OC(F)(F)F)cc1: 41.3